Bond lengths and angles of CCOC(F)(F)OB(O)c1cnc2ccnnc2c1, computed (isolated molecules, atoms numbered as in the SMILES, hydrogens last)

bond: length (Å)
- C1-C2: 1.506
- C2-O3: 1.446
- O3-C4: 1.358
- C4-F5: 1.356
- C4-F6: 1.340
- C4-O7: 1.346
- O7-B8: 1.390
- B8-O9: 1.347
- B8-C10: 1.556
- C10:C11: 1.429
- C11:N12: 1.311
- N12:C13: 1.365
- C13:C14: 1.402
- C14:C15: 1.371
- C15:N16: 1.362
- N16:N17: 1.300
- N17:C18: 1.364
- C18:C19: 1.414
- C19:C10: 1.373
- C18:C13: 1.409

angle: value (degrees)
- C1-C2-O3: 107.0
- C2-O3-C4: 115.3
- O3-C4-F5: 110.1
- O3-C4-F6: 111.2
- O3-C4-O7: 111.7
- F5-C4-F6: 105.7
- F5-C4-O7: 109.9
- F6-C4-O7: 108.1
- C4-O7-B8: 125.0
- O7-B8-O9: 124.3
- O7-B8-C10: 116.0
- O9-B8-C10: 119.8
- B8-C10-C11: 120.3
- B8-C10-C19: 122.2